**Computed electron affinities of radicals (gas phase, 298.15 K, ±0.6 kcal/mol)**

| radical | anion | electron affinity (kcal/mol) |
| --- | --- | --- |
| COC1CCC[N]CC1 | COC1CCC[N-]CC1 | 19.6 |
| NC(=O)[C](F)Cl | NC(=O)[C-](F)Cl | 40.0 |
| C#CCNC(=O)[C](CNC(C)=O)C(C)C | C#CCNC(=O)[C-](CNC(C)=O)C(C)C | 41.0 |
| C=CSC(C=C)c1ccc([NH])cc1 | C=CSC(C=C)c1ccc([NH-])cc1 | 44.5 |
| C#CCNC(=O)C(CNC([CH2])=O)C(C)C | C#CCNC(=O)C(CNC([CH2-])=O)C(C)C | 49.5 |
| [CH2]C(=O)Oc1cccnc1Cl | [CH2-]C(=O)Oc1cccnc1Cl | 53.2 |
| C#Cc1c(Oc2ncccn2)ccc(OC)c1S([CH2])(=O)=O | C#Cc1c(Oc2ncccn2)ccc(OC)c1S([CH2-])(=O)=O | 56.3 |
| O=C([N]c1ccccc1)Nc1ccncn1 | O=C([N-]c1ccccc1)Nc1ccncn1 | 72.7 |
| C#CC[N]C(=O)C(CNC(C)=O)C(C)C | C#CC[N-]C(=O)C(CNC(C)=O)C(C)C | 77.1 |
| C#CCNC(=O)C(C[N]C(C)=O)C(C)C | C#CCNC(=O)C(C[N-]C(C)=O)C(C)C | 77.7 |
| [NH]C(=O)C(F)Cl | [NH-]C(=O)C(F)Cl | 79.7 |
| O=C([N]c1ccncn1)Nc1ccccc1 | O=C([N-]c1ccncn1)Nc1ccccc1 | 83.9 |
| [C]#Cc1c(Oc2ncccn2)ccc(OC)c1S(C)(=O)=O | [C-]#Cc1c(Oc2ncccn2)ccc(OC)c1S(C)(=O)=O | 87.1 |
| [C]#CCNC(=O)C(CNC(C)=O)C(C)C | [C-]#CCNC(=O)C(CNC(C)=O)C(C)C | 87.5 |